Conformers of C[C@H](N)c1ccc(Cl)cc1 (computed, isolated molecules, atoms numbered as in the SMILES, hydrogens last, machine-learned potential, ±0.004 eV)

conformer: shape | energy above the lowest (eV)
1: C1-C2-N3-H15 176°; C1-C2-C4-C5 -97° | 0.000
2: C1-C2-N3-H15 -58°; C1-C2-C4-C5 66° | 0.043
3: C1-C2-N3-H15 53°; C1-C2-C4-C5 -6° | 0.069